## Computed geometry (isolated molecules, Å, at the energy minimum)

### CC(=O)OCNC(=O)Cc1ccncc1, C10H12N2O3

Rotational constants (GHz): 0.765, 0.586, 0.420

27
CC(=O)OCNC(=O)Cc1ccncc1 C10H12N2O3
H -3.0741 -0.7626 -1.2759
C -1.0856 0.1609 2.1526
H 3.3892 -0.3397 0.8835
H 0.5749 0.1274 -3.5453
H 1.6663 3.2955 0.0727
C 1.5572 2.3075 0.5008
H 1.3849 0.4699 -2.0156
C 1.0380 -0.3270 -2.6748
O -2.8093 0.8070 0.6103
H -0.9952 -1.7535 0.5391
H -1.5391 0.9006 2.8068
N 2.6324 1.5149 0.4252
C 1.3522 -0.1813 1.5487
C 0.3525 1.9253 1.0737
H -0.4908 2.6023 1.0815
C -2.1430 -1.2867 -1.1033
H -0.9542 -0.7734 2.6980
N -1.7976 -1.2041 0.2768
H 1.8863 -0.9408 -2.9570
O 0.3091 -2.1731 -1.3159
H 1.3246 -1.1868 1.9473
C -2.0074 -0.0316 0.9608
C 0.0516 -1.1564 -1.9157
O -1.1777 -0.6075 -1.9324
C 2.5147 0.2944 0.9504
H -2.1972 -2.3271 -1.4066
C 0.2371 0.6460 1.6141

### CC(=O)N[C@@H]1N[C@@H](Oc2ncc[nH]2)CC[C@H]2OCO[C@H]12, C12H18N4O4

Rotational constants (GHz): 0.430, 0.284, 0.209

38
CC(=O)N[C@@H]1N[C@@H](Oc2ncc[nH]2)CC[C@H]2OCO[C@H]12 C12H18N4O4
O 1.4559 0.0527 3.2571
H 2.3306 2.2027 -0.0968
C 1.2684 1.9155 1.7521
C 0.7909 -2.6022 -1.3982
H 1.9700 -1.9231 3.0076
H 2.1249 -4.0256 -2.2296
H 1.9079 -4.2285 -0.4797
H -5.0467 1.6141 -1.8545
H 0.3344 2.2338 2.2171
C 0.0759 -0.7218 -0.0308
H -0.9673 -0.9124 -0.3109
O -0.9666 1.9659 -0.1895
H 2.2521 0.0319 1.3433
H 1.1370 3.4445 0.2571
H 0.6265 -4.7069 -1.6112
C 1.1079 -1.2963 3.2688
H 0.9582 -2.4946 0.6338
C 0.3825 1.6887 -0.6729
C 0.1205 -0.3197 1.4429
H 0.3809 0.0516 -1.8452
H 0.7190 -1.5593 4.2488
H -3.2549 1.0817 -3.8720
C -1.9221 1.7489 -1.1018
C 1.3782 0.4190 1.8814
O 0.0931 -1.4754 2.2855
N 0.8222 -1.9530 -0.2032
N -3.2198 1.8548 -0.7305
H -3.5488 2.1054 0.1824
H 2.0839 2.3791 2.3074
O 0.3047 -2.1004 -2.3983
H 0.4765 2.1709 -1.6443
C 1.4094 -3.9775 -1.4131
N -1.7712 1.4351 -2.3578
N 0.6487 0.3002 -0.9002
C -3.0671 1.3376 -2.8454
H -0.7514 0.2958 1.6656
C -3.9737 1.5947 -1.8652
C 1.3294 2.3723 0.3003

### C=C[C@H]1CC[C@H](c2ccc(C(F)(F)F)cc2)CC1, C15H17F3

Rotational constants (GHz): 1.593, 0.135, 0.134

35
C=C[C@H]1CC[C@H](c2ccc(C(F)(F)F)cc2)CC1 C15H17F3
H 2.2912 2.0075 0.2077
H -1.3570 1.7137 0.3852
H -0.1241 -0.1707 -3.1101
C 2.8329 1.3417 2.1688
H -0.4754 -1.8800 -2.9196
C 1.4896 -0.4401 3.0765
C -0.5403 -0.9123 -2.4199
C -2.0086 -0.5679 -2.1565
C -3.8180 -1.3087 -3.7274
C 1.0060 0.4239 0.8640
H 1.3259 -1.1466 -1.3540
H -2.4374 -1.3518 -1.5219
C 2.0654 1.3180 1.0105
C 0.2800 -0.9246 -1.1353
H -2.4588 0.2202 -4.1602
H -4.1658 -2.0567 -3.0266
F 2.7045 0.0664 5.5171
H 0.5772 1.1887 -1.0580
H 1.2632 -1.1215 3.8838
H -3.1502 0.9880 -1.1911
H -1.7048 0.0031 0.5645
H -0.0871 -1.1574 1.8310
C -2.1048 0.7633 -1.4071
C -1.2890 0.7485 -0.1200
C 3.3928 0.4487 4.4351
H 3.6472 2.0442 2.2701
C 0.1791 0.4122 -0.3955
H -1.7373 1.5622 -2.0602
H -4.3407 -1.2293 -4.6694
C -2.7845 -0.5207 -3.4349
F 4.4267 -0.3997 4.3171
C 2.5415 0.4616 3.2028
C 0.7306 -0.4542 1.9153
H -0.0825 -1.7228 -0.4805
F 3.9127 1.6530 4.6987

### NN[C@@H](NO)SC#Cc1cc(Cl)ncc1OCc1nnns1, C10H10ClN7O2S2

Rotational constants (GHz): 0.244, 0.177, 0.119

32
NN[C@@H](NO)SC#Cc1cc(Cl)ncc1OCc1nnns1 C10H10ClN7O2S2
H 1.1688 -0.6224 -1.1367
C -2.7259 -1.4569 1.5079
C -3.7114 -0.5075 1.7639
H 0.2769 -2.1455 -2.4801
N 0.0978 4.5168 1.6403
C -0.5499 -1.9370 0.4423
C 2.7087 -1.9094 -1.1372
C -1.6038 0.2505 0.2585
C -0.3394 1.9301 -0.8640
S 1.1136 2.2859 1.5544
C 0.0458 2.7562 0.3234
C -1.6345 -1.0723 0.7395
H 0.4699 1.9269 -1.5914
Cl -5.0774 -0.9789 2.7161
O 2.7642 -0.4584 0.6879
H -2.6345 2.1486 0.2783
N -0.4153 3.9659 0.5103
N 3.5796 -1.2355 -0.2036
O -0.5273 0.5683 -0.5223
N 1.1257 -1.7236 -2.8459
H 0.8615 -1.0387 -3.5392
C 0.4572 -2.5734 0.2005
H 2.8928 -0.9067 1.5280
C -2.6329 1.1149 0.5941
H -1.2264 2.3640 -1.3253
H 4.0789 -0.5257 -0.7327
H 3.3307 -2.4188 -1.8712
N -3.6822 0.7365 1.3399
N 1.8148 -1.0307 -1.8073
H -2.8025 -2.4584 1.9009
N 0.8992 3.7751 2.3014
S 1.8774 -3.3401 -0.2308

### C=Cc1ccc2cccc(CO)c2c1, C13H12O

Rotational constants (GHz): 1.100, 0.538, 0.370

26
C=Cc1ccc2cccc(CO)c2c1 C13H12O
C 1.2557 1.4518 -0.2939
H 1.0205 -1.1357 -1.0940
H 0.1258 -3.2688 -1.2862
C -0.7082 -1.7362 -0.0128
H 1.3944 1.4293 -2.8377
C -1.7708 -0.0303 1.3384
C -1.7362 -1.3141 0.8715
H 2.8936 0.1723 -0.8313
O 1.9504 0.7153 -2.5186
C -0.6431 -3.1029 -0.5400
H -2.1986 -4.0380 0.5607
H -2.5616 0.2869 2.0059
C 0.2525 0.5075 0.0795
C 2.3834 1.0588 -1.2067
C 0.1484 3.1443 1.0548
H -2.5074 -2.0106 1.1684
C 0.2547 -0.8275 -0.3955
C -0.7833 0.9148 0.9581
H 0.1210 4.1625 1.4161
H 1.9505 3.4497 -0.0955
C 1.1866 2.7372 0.1895
H 3.1130 1.8716 -1.2419
H -1.2883 -5.1011 -0.6367
C -0.8156 2.2478 1.4337
H -1.6158 2.5454 2.0987
C -1.4216 -4.1300 -0.1846